Conformers (computed, isolated molecules, atoms numbered as in the SMILES, hydrogens last, ±0.1 kcal/mol)

c1nnnc2c1C[C@@H]1CCCCC[C@@H]1C2

| conformer | shape | ΔE (kcal/mol) |
| --- | --- | --- |
| 1 | differs in other angles | 0.00 |
| 2 | differs in other angles | 0.53 |
| 3 | differs in other angles | 0.69 |
| 4 | differs in other angles | 1.83 |
| 5 | differs in other angles | 2.51 |

c1nnnc2c1C[C@@H]1CCCCC[C@H]1C2

| conformer | shape | ΔE (kcal/mol) |
| --- | --- | --- |
| 1 | differs in other angles | 0.00 |
| 2 | differs in other angles | 1.73 |
| 3 | differs in other angles | 2.28 |

CS(=O)(=O)C/C=N/CS

| conformer | shape | ΔE (kcal/mol) |
| --- | --- | --- |
| 1 | C1-S2-C5-C6 71°; S2-C5-C6-N7 -95°; C6-N7-C8-S9 -106°; N7-C8-S9-H18 72° | 0.00 |
| 2 | C1-S2-C5-C6 65°; S2-C5-C6-N7 -106°; C6-N7-C8-S9 -110°; N7-C8-S9-H18 -65° | 0.03 |
| 3 | C1-S2-C5-C6 71°; S2-C5-C6-N7 -105°; C6-N7-C8-S9 109°; N7-C8-S9-H18 63° | 0.88 |
| 4 | C1-S2-C5-C6 -71°; S2-C5-C6-N7 103°; C6-N7-C8-S9 -116°; N7-C8-S9-H18 70° | 1.12 |
| 5 | C1-S2-C5-C6 -65°; S2-C5-C6-N7 107°; C6-N7-C8-S9 117°; N7-C8-S9-H18 -169° | 2.08 |

18
CS(=O)(=O)C/C=N/CS conformer 1, 0.00 kcal/mol
C 1.3830 1.2789 0.9973
S 1.5659 1.0104 -0.7357
O 0.5599 1.7737 -1.4189
O 2.9466 1.1652 -1.0807
C 1.1413 -0.7147 -0.9428
C -0.3258 -0.9007 -0.7371
N -0.7668 -1.2412 0.4038
C -2.2085 -1.2745 0.5425
S -2.7838 0.1444 1.5082
H 1.5371 2.3463 1.1393
H 2.1425 0.7099 1.5250
H 0.3831 0.9870 1.3081
H 1.4545 -0.9395 -1.9617
H 1.7249 -1.2945 -0.2318
H -0.9829 -0.6624 -1.5771
H -2.4917 -2.1481 1.1244
H -2.7273 -1.2964 -0.4184
H -2.5521 1.0562 0.5557

18
CS(=O)(=O)C/C=N/CS conformer 2, 0.03 kcal/mol
C -2.0475 0.2631 0.4642
S -1.0396 -0.0549 1.8765
O -0.4643 1.1864 2.3082
O -1.7806 -0.8658 2.7947
C 0.2928 -1.0532 1.2269
C 1.1103 -0.2674 0.2564
N 1.0124 -0.5021 -0.9873
C 1.7606 0.3638 -1.8736
S 0.6360 1.4261 -2.8172
H -2.4603 -0.6752 0.1050
H -2.8399 0.9184 0.8184
H -1.4563 0.7563 -0.3031
H -0.1376 -1.9357 0.7596
H 0.8563 -1.3320 2.1176
H 1.7317 0.5351 0.6613
H 2.3394 -0.2450 -2.5619
H 2.4303 1.0487 -1.3447
H 0.0562 0.4335 -3.5010

18
CS(=O)(=O)C/C=N/CS conformer 3, 0.88 kcal/mol
C -1.0996 0.0672 -2.1237
S -1.2994 1.4633 -1.0639
O -2.6461 1.9337 -1.1852
O -0.1974 2.3557 -1.2807
C -1.1115 0.7725 0.5716
C 0.3027 0.3680 0.8285
N 0.6308 -0.8582 0.8069
C 2.0239 -1.1584 1.0700
S 2.2331 -1.9377 2.6902
H -1.1374 0.4620 -3.1362
H -0.1381 -0.3983 -1.9284
H -1.9172 -0.6267 -1.9530
H -1.7910 -0.0714 0.6643
H -1.4292 1.5827 1.2283
H 1.0240 1.1691 1.0057
H 2.6568 -0.2661 1.0950
H 2.3888 -1.8320 0.2999
H 1.5067 -3.0253 2.4106

18
CS(=O)(=O)C/C=N/CS conformer 4, 1.12 kcal/mol
C 2.2947 0.4540 -0.6830
S 1.9909 -0.4362 0.8092
O 3.0017 -1.4400 0.9513
O 1.7575 0.5109 1.8614
C 0.4419 -1.2658 0.4897
C -0.6914 -0.2929 0.4687
N -1.1870 0.0852 -0.6378
C -2.2718 1.0424 -0.5542
S -3.8188 0.3484 -1.1807
H 1.4475 1.0990 -0.8972
H 3.1890 1.0428 -0.4931
H 2.4660 -0.2537 -1.4885
H 0.5290 -1.7964 -0.4555
H 0.3590 -1.9758 1.3127
H -1.0358 0.0908 1.4324
H -2.0533 1.8756 -1.2194
H -2.4214 1.4256 0.4581
H -3.9977 -0.5138 -0.1742